# Computed isomers (gas phase, 298.15 K)

## C7H12NO3P (±0.01 eV)

isomer	enthalpy above the lowest of these (eV)
C=C[C@H](O/C=C\[N+](=O)[O-])P(C)C	0.089
C=C[C@H](O/C=C/[N+](=O)[O-])P(C)C	0.000

## C18H22N6 (±0.015 eV)

isomer	enthalpy above the lowest of these (eV)
c1cc(CCC[C@H]2c3nn[nH]c3[C@H]3CCCC[C@@H]23)c2n[nH]nc2c1	0.013
c1cc(CCC[C@H]2c3nn[nH]c3[C@H]3CCCC[C@H]23)c2n[nH]nc2c1	0.000
c1cc(CCC[C@H]2c3nn[nH]c3[C@@H]3CCCC[C@H]23)c2n[nH]nc2c1	0.063
c1cc(CCC[C@H]2c3nn[nH]c3[C@@H]3CCCC[C@@H]23)c2n[nH]nc2c1	0.014

## C6H9BF3NO3 (±0.03 eV)

isomer	enthalpy above the lowest of these (eV)
O/N=C(/B(O)O)[C@H]1CC[C@@H]1C(F)(F)F	1.776
O=C(CC(F)(F)F)NC1(B(O)O)CC1	0.000